## Enthalpies of homolysis of CC(=O)CC(=O)CCc1ccccc1 (computed, gas phase, 298.15 K, ±0.6 kcal/mol)

bond: radicals formed, enthalpy of homolysis (kcal/mol)
- C-H: CC(=O)CC(=O)CCc1[c]cccc1 + [H] (hydrogen atom), 112.3
- C-H: CC(=O)CC(=O)CCc1cc[c]cc1 + [H] (hydrogen atom), 111.6
- C-H: CC(=O)CC(=O)CCc1c[c]ccc1 + [H] (hydrogen atom), 111.5
- C-C: [CH2]CC(=O)CC(C)=O + [c]1ccccc1 (phenyl radical), 102.9
- C-H: [CH2]C(=O)CC(=O)CCc1ccccc1 + [H] (hydrogen atom), 95.1
- C-H: CC(=O)[CH]C(=O)CCc1ccccc1 + [H] (hydrogen atom), 92.1
- C-H: CC(=O)CC(=O)[CH]Cc1ccccc1 + [H] (hydrogen atom), 91.7
- C-H: CC(=O)CC(=O)C[CH]c1ccccc1 + [H] (hydrogen atom), 87.5
- C-C: CC(=O)C[C]=O + [CH2]Cc1ccccc1, 85.8
- C-C: [CH3] (methyl radical) + O=[C]CC(=O)CCc1ccccc1, 85.3
- C-C: [CH2]C(C)=O + O=[C]CCc1ccccc1, 77.7
- C-C: C[C]=O (acetyl radical) + [CH2]C(=O)CCc1ccccc1, 77.4
- C-C: [CH2]C(=O)CC(C)=O + [CH2]c1ccccc1 (benzyl radical), 72.4